# Effects of one substituent, calculated (gas phase, 298.15 K, ±2 kJ/mol)

## Bond dissociation enthalpy

substituent,molecule,product,bond dissociation enthalpy (kJ/mol)
methylthio,CSCNC(=O)NCCO,[CH2]SC + [NH]C(=O)NCCO,357
formyl,O=CCNC(=O)NCCO,[CH2]C=O + [NH]C(=O)NCCO,360
cyclopropyl,O=C(NCCO)NCC1CC1,[NH]C(=O)NCCO + [CH2]C1CC1,368
carbamoyl,NC(=O)CNC(=O)NCCO,[CH2]C(N)=O + [NH]C(=O)NCCO,374
H,CNC(=O)NCCO,[CH3] + [NH]C(=O)NCCO,377
isopropyl,CC(C)CNC(=O)NCCO,[CH2]C(C)C + [NH]C(=O)NCCO,382
methyl,CCNC(=O)NCCO,[CH2]C + [NH]C(=O)NCCO,382
ethyl,CCCNC(=O)NCCO,[CH2]CC + [NH]C(=O)NCCO,383
trifluoromethyl,O=C(NCCO)NCC(F)(F)F,[NH]C(=O)NCCO + [CH2]C(F)(F)F,387
hydroxy,O=C(NCO)NCCO,[NH]C(=O)NCCO + [CH2]O,395
nitro,O=C(NCCO)NC[N+](=O)[O-],[NH]C(=O)NCCO + [CH2][N+](=O)[O-],398
aminomethyl,NCCNC(=O)NCCO,[CH2]CN + [NH]C(=O)NCCO,403

## Proton affinity

substituent,molecule,product,proton affinity (kJ/mol)
chloro,CC(C)(C)CC(Cl)C=O,CC(C)(C)CC(Cl)C=[OH+],791
bromo,CC(C)(C)CC(Br)C=O,CC(C)(C)CC(Br)C=[OH+],797
H,CC(C)(C)CCC=O,CC(C)(C)CCC=[OH+],798
ethynyl,C#CC(C=O)CC(C)(C)C,C#CC(C=[OH+])CC(C)(C)C,815
phenoxy,CC(C)(C)CC(C=O)Oc1ccccc1,CC(C)(C)CC(C=[OH+])Oc1ccccc1,826
2-hydroxyethyl,CC(C)(C)CC(C=O)CCO,CC(C)(C)CC(C=[OH+])CCO,884

substituent,molecule,product,proton affinity (kJ/mol)
nitro,CC(=O)c1nccc([N+](=O)[O-])n1,CC(=O)c1nc([N+](=O)[O-])cc[nH+]1,862
carboxy,CC(=O)c1nccc(C(=O)O)n1,CC(=O)c1nc(C(=O)O)cc[nH+]1,884
formyl,CC(=O)c1nccc(C=O)n1,CC(=O)c1nc(C=O)cc[nH+]1,892
carbamoyl,CC(=O)c1nccc(C(N)=O)n1,CC(=O)c1nc(C(N)=O)cc[nH+]1,897
methylsulfinyl,CC(=O)c1nccc(S(C)=O)n1,CC(=O)c1nc(S(C)=O)cc[nH+]1,900
H,CC(=O)c1ncccn1,CC(=O)c1nccc[nH+]1,914
hydroxy,CC(=O)c1nccc(O)n1,CC(=O)c1nc(O)cc[nH+]1,925
cyclobutyl,CC(=O)c1nccc(C2CCC2)n1,CC(=O)c1nc(C2CCC2)cc[nH+]1,938
trimethylsilyl,CC(=O)c1nccc([Si](C)(C)C)n1,CC(=O)c1nc([Si](C)(C)C)cc[nH+]1,943
acetamido,CC(=O)Nc1ccnc(C(C)=O)n1,CC(=O)Nc1cc[nH+]c(C(C)=O)n1,947
2-thienyl,CC(=O)c1nccc(-c2cccs2)n1,CC(=O)c1nc(-c2cccs2)cc[nH+]1,954
dimethylamino,CC(=O)c1nccc(N(C)C)n1,CC(=O)c1nc(N(C)C)cc[nH+]1,991